Geometry (calculated, gas phase, Å, at the energy minimum)

NC(=O)[C@]1(C=O)SCO[C@H](NC(=O)c2ccns2)[C@H]1Cl, C10H10ClN3O4S2

30
NC(=O)[C@]1(C=O)SCO[C@H](NC(=O)c2ccns2)[C@H]1Cl
N -0.107 0.611 3.352
C -0.521 -0.086 2.287
O -1.450 0.253 1.567
C 0.169 -1.454 2.063
C -0.647 -2.441 2.902
O -0.268 -2.897 3.945
S 1.888 -1.520 2.623
C 2.586 -0.739 1.109
O 1.632 0.031 0.436
C 0.749 -0.785 -0.330
N -0.180 0.068 -0.983
C 0.130 0.607 -2.202
O 1.115 0.291 -2.838
C -0.843 1.597 -2.730
C -0.660 2.335 -3.872
C -1.767 3.184 -4.087
N -2.742 3.121 -3.196
S -2.352 2.017 -2.048
C 0.016 -1.799 0.579
Cl 0.594 -3.458 0.275
H -0.537 1.500 3.530
H 0.743 0.348 3.819
H -1.641 -2.671 2.483
H 2.977 -1.528 0.463
H 3.389 -0.082 1.426
H 1.322 -1.311 -1.093
H -0.893 0.480 -0.396
H 0.216 2.257 -4.495
H -1.875 3.870 -4.915
H -1.040 -1.800 0.326

Rotational constants (GHz): 0.549, 0.153, 0.141

NC(=O)[C@]1(C=O)SCO[C@H](NC(=O)c2ccns2)[C@@H]1Cl, C10H10ClN3O4S2

30
NC(=O)[C@]1(C=O)SCO[C@H](NC(=O)c2ccns2)[C@@H]1Cl
N 3.845 -0.806 2.177
C 3.315 0.281 1.583
O 3.960 1.123 0.989
C 1.799 0.497 1.702
C 1.638 1.971 2.074
O 0.835 2.712 1.570
S 1.078 -0.440 3.087
C -0.665 -0.186 2.630
O -0.946 -0.621 1.335
C -0.388 0.252 0.363
N -0.912 -0.096 -0.911
C -2.122 0.406 -1.311
O -2.721 1.272 -0.705
C -2.648 -0.160 -2.574
C -2.079 -1.005 -3.497
C -2.987 -1.254 -4.550
N -4.163 -0.658 -4.459
S -4.221 0.240 -3.091
C 1.140 0.179 0.351
Cl 1.648 -1.445 -0.217
H 4.816 -0.994 1.998
H 3.249 -1.566 2.458
H 2.298 2.291 2.895
H -1.243 -0.787 3.325
H -0.913 0.872 2.751
H -0.683 1.279 0.580
H -0.586 -0.957 -1.318
H -1.079 -1.409 -3.447
H -2.788 -1.882 -5.406
H 1.520 0.890 -0.381

Rotational constants (GHz): 0.617, 0.133, 0.125

NC(=O)[C@]1(C=O)SCO[C@@H](NC(=O)c2ccns2)[C@H]1Cl, C10H10ClN3O4S2

30
NC(=O)[C@]1(C=O)SCO[C@@H](NC(=O)c2ccns2)[C@H]1Cl
N 0.628 0.582 -4.062
C 0.681 -0.279 -3.032
O 1.708 -0.765 -2.597
C -0.689 -0.706 -2.442
C -1.054 -1.969 -3.227
O -1.896 -1.990 -4.082
S -2.024 0.494 -2.658
C -1.385 1.663 -1.425
O -1.254 1.091 -0.153
C -0.196 0.150 -0.100
N -0.003 -0.230 1.256
C 0.789 0.539 2.071
O 1.465 1.461 1.665
C 0.791 0.141 3.501
C 1.247 0.916 4.537
C 1.087 0.233 5.763
N 0.559 -0.978 5.702
S 0.233 -1.343 4.137
C -0.469 -1.074 -0.970
Cl -1.875 -1.985 -0.349
H -0.254 0.947 -4.377
H 1.484 0.816 -4.531
H -0.448 -2.852 -2.967
H -0.427 2.068 -1.764
H -2.117 2.461 -1.353
H 0.730 0.616 -0.449
H -0.727 -0.796 1.670
H 1.659 1.903 4.406
H 1.364 0.622 6.732
H 0.391 -1.736 -0.903

Rotational constants (GHz): 0.608, 0.139, 0.130

NC(=O)[C@]1(C=O)SCO[C@@H](NC(=O)c2ccns2)[C@@H]1Cl, C10H10ClN3O4S2

30
NC(=O)[C@]1(C=O)SCO[C@@H](NC(=O)c2ccns2)[C@@H]1Cl
N 3.509 -2.047 1.912
C 2.703 -1.482 1.003
O 3.106 -0.757 0.105
C 1.210 -1.828 1.081
C 0.684 -2.469 2.366
O 1.343 -3.037 3.200
S 0.854 -3.135 -0.159
C 0.918 -2.067 -1.625
O 0.004 -1.008 -1.562
C 0.370 -0.025 -0.604
N -0.514 1.088 -0.767
C -1.845 1.074 -0.468
O -2.413 0.151 0.086
C -2.588 2.299 -0.851
C -2.168 3.530 -1.294
C -3.283 4.369 -1.519
N -4.469 3.841 -1.275
S -4.288 2.300 -0.752
C 0.300 -0.624 0.807
Cl 0.687 0.638 2.014
H 3.130 -2.615 2.652
H 4.491 -1.852 1.842
H -0.413 -2.410 2.455
H 1.939 -1.704 -1.746
H 0.629 -2.702 -2.458
H 1.385 0.324 -0.791
H -0.176 1.842 -1.336
H -1.142 3.835 -1.432
H -3.231 5.391 -1.866
H -0.731 -0.919 0.983

Rotational constants (GHz): 0.633, 0.137, 0.133

C=C(C)CC(=O)O[C@H](C)CCC(C)=O, C11H18O3

32
C=C(C)CC(=O)O[C@H](C)CCC(C)=O
C 2.342 1.844 0.335
C 1.424 1.604 1.272
C 1.702 0.770 2.486
C 0.037 2.184 1.175
C -1.037 1.125 1.260
O -1.895 1.075 2.104
O -0.910 0.235 0.263
C -1.888 -0.831 0.217
C -1.461 -1.936 1.162
C -1.987 -1.258 -1.239
C -0.635 -1.503 -1.896
C 0.008 -0.240 -2.444
C 1.510 -0.249 -2.519
O -0.651 0.699 -2.828
H 2.113 2.443 -0.535
H 3.344 1.444 0.421
H 1.041 -0.098 2.519
H 1.518 1.342 3.397
H 2.732 0.420 2.496
H -0.080 2.715 0.230
H -0.146 2.875 1.997
H -2.840 -0.421 0.549
H -0.486 -2.335 0.886
H -2.187 -2.748 1.133
H -1.411 -1.559 2.181
H -2.508 -0.489 -1.809
H -2.594 -2.164 -1.274
H -0.752 -2.167 -2.758
H 0.064 -2.001 -1.224
H 1.864 -1.181 -2.962
H 1.865 0.601 -3.093
H 1.905 -0.196 -1.503

Rotational constants (GHz): 0.779, 0.577, 0.417

COC(Cc1ccc(Cl)cc1)(OC)OC(F)(F)F, C11H12ClF3O3

30
COC(Cc1ccc(Cl)cc1)(OC)OC(F)(F)F
C -1.469 -0.518 -2.964
O -0.260 -0.882 -2.310
C -0.222 -0.601 -0.951
C -0.440 0.876 -0.624
C -0.098 1.226 0.797
C -1.011 1.008 1.827
C -0.691 1.316 3.143
C 0.559 1.848 3.428
Cl 0.966 2.238 5.066
C 1.486 2.076 2.422
C 1.149 1.763 1.110
O -1.146 -1.315 -0.229
C -1.033 -2.735 -0.332
O 1.066 -1.042 -0.502
C 2.165 -0.887 -1.261
F 2.276 -1.803 -2.217
F 2.242 0.314 -1.845
F 3.215 -1.015 -0.460
H -1.441 -1.005 -3.932
H -2.336 -0.867 -2.403
H -1.532 0.560 -3.107
H -1.491 1.091 -0.817
H 0.160 1.462 -1.317
H -1.980 0.585 1.599
H -1.399 1.148 3.941
H 2.453 2.491 2.663
H 1.871 1.936 0.323
H -1.935 -3.134 0.119
H -0.969 -3.045 -1.374
H -0.159 -3.087 0.209

Rotational constants (GHz): 0.655, 0.215, 0.188